**Computed reaction thermochemistry (isolated molecules, 298.15 K, ±3 kJ/mol)**

reaction: type | heat of reaction (kJ/mol) | Gibbs energy of reaction (kJ/mol)
- CSC1CC(=O)N(C2CC2)C1 + ClCl (chlorine) ⇌ CSC1CC(=O)N(C2CC2Cl)C1 + Cl (hydrogen chloride): chlorination of a saturated carbon | -116.9 | -113.0
- CSC1CC(=O)N(C2CC2)C1 + [H][H] (hydrogen) ⇌ CSC1CC(=O)N(C(C)C)C1: opening of the three-membered ring with hydrogen | -166.5 | -132.9
- CSC1CC(=O)N(C2CC2)C1 + OO (hydrogen peroxide) ⇌ CS(=O)C1CC(=O)N(C2CC2)C1 + O (water): oxidation of the sulfur atom with hydrogen peroxide | -221.7 | -211.7
- CSC1CC(=O)N(C2CC2)C1 + ClCl (chlorine) ⇌ CSC1(Cl)CC(=O)N(C2CC2)C1 + Cl (hydrogen chloride): chlorination of a saturated carbon | -125.9 | -121.1
- CSC1CC(=O)N(C2CC2)C1 + [H][H] (hydrogen) ⇌ CCCN1CC(SC)CC1=O: opening of the three-membered ring with hydrogen | -159.3 | -126.0